# Geometry (calculated, gas phase, Å, at the energy minimum)

## CS(=O)(=O)[C@@H]1C[C@@H](CCO)C1, C7H14O3S

Rotational constants (GHz): 2.255, 0.489, 0.457

25
CS(=O)(=O)[C@@H]1C[C@@H](CCO)C1
H 3.273 -1.835 2.058
C -0.391 0.086 -1.293
H -0.321 -0.295 1.400
C -0.401 1.176 -0.197
O -1.668 -1.950 -2.287
H 3.013 0.294 2.986
H 0.205 2.030 -0.502
H 1.147 1.599 2.175
C -3.027 0.259 -2.152
O -2.355 -1.113 -0.054
H -2.684 0.485 -3.158
H -0.147 0.378 -2.313
C 2.250 -0.205 2.383
H 1.681 -0.485 -0.892
O 2.847 -1.167 1.520
C 1.526 0.807 1.524
H -1.372 1.526 0.149
H -3.977 -0.268 -2.185
C 0.689 -0.676 -0.487
H -3.118 1.159 -1.549
H 1.540 -0.689 3.061
S -1.886 -0.854 -1.387
H 0.555 -1.749 -0.376
C 0.376 0.218 0.736
H 2.245 1.268 0.840

## O=C(S)CC(=O)CCl, C4H5ClO2S

Rotational constants (GHz): 1.903, 0.985, 0.770

13
O=C(S)CC(=O)CCl
C -1.015 0.853 0.028
C 0.974 -0.525 0.717
H -2.819 1.938 -0.876
H -0.308 -2.082 0.039
S -1.527 2.283 -0.892
H 0.628 1.507 1.214
H 1.435 -2.447 -0.078
C 0.463 0.855 0.357
Cl 0.634 -1.207 -1.923
O 1.602 -0.722 1.729
O -1.769 -0.014 0.385
H 1.029 1.249 -0.489
C 0.673 -1.687 -0.209

## CC(C)CSCC(C)C, C8H18S

Rotational constants (GHz): 1.937, 0.731, 0.658

27
CC(C)CSCC(C)C
H -1.195 2.302 2.751
H 1.060 -2.317 -0.853
C -1.560 1.952 1.783
H -0.480 -1.583 -0.438
H -1.007 -1.022 -2.753
H 0.138 -0.131 -3.758
C 0.053 -0.852 -2.946
H -1.142 -0.146 3.534
C -1.518 -0.435 2.551
H -1.234 2.664 1.024
H 0.312 0.586 -1.390
C 0.775 -0.356 -1.698
C 0.583 -1.374 -0.577
H 0.797 1.358 0.688
H 2.771 0.264 -1.111
C 0.487 0.597 1.407
H 2.732 -1.027 -2.310
C 2.246 -0.102 -1.992
H 2.358 0.629 -2.793
H -1.426 0.237 0.521
H 0.488 -1.793 -3.287
H -2.649 1.964 1.813
H -2.607 -0.446 2.597
H -1.167 -1.445 2.344
H 0.900 0.887 2.376
C -1.036 0.549 1.495
S 1.320 -0.960 1.021

## ONCc1ccccn1, C6H8N2O

Rotational constants (GHz): 3.572, 1.112, 1.016

17
ONCc1ccccn1
H -1.704 -1.094 2.948
H 0.025 -2.601 1.940
C 0.410 0.296 -1.721
O 1.980 1.665 -0.695
C -0.149 -0.166 -0.399
H -0.387 0.296 -2.467
C -0.287 -1.698 1.436
H 2.712 2.048 -1.181
H -2.332 0.970 1.725
H 0.205 2.221 -1.253
H 1.201 -0.370 -2.062
C -1.594 0.293 1.314
C 0.272 -1.340 0.216
C -1.243 -0.864 1.999
N 0.930 1.654 -1.686
H 1.029 -1.952 -0.252
N -1.068 0.642 0.140

## C[Si](C)(C)CO/C=C/CO, C7H16O2Si

Rotational constants (GHz): 2.359, 0.392, 0.384

26
C[Si](C)(C)CO/C=C/CO
H -2.538 0.762 -0.057
O -0.374 -0.846 -0.562
H -4.785 -0.382 -0.418
Si 1.796 0.169 0.688
H 1.614 1.684 2.647
H 2.578 1.079 -1.477
C -4.042 -0.372 -1.213
H 3.846 0.128 -0.702
H 1.512 -1.426 2.561
C 2.096 -1.404 1.641
H -0.274 1.205 -0.268
H -0.658 0.261 1.169
C 2.203 1.665 1.729
H 3.149 -1.505 1.911
H 3.257 1.663 2.012
C -1.662 -0.940 -0.958
H 2.009 2.591 1.186
H -1.806 -1.818 -1.575
C 2.774 0.175 -0.898
H -3.760 0.797 -2.733
C -0.041 0.275 0.263
C -2.676 -0.119 -0.667
O -4.468 0.660 -2.100
H -4.071 -1.346 -1.711
H 2.504 -0.683 -1.514
H 1.816 -2.273 1.044

## C[Si](C)(C)CO/C=C\CO, C7H16O2Si

Rotational constants (GHz): 1.974, 0.544, 0.501

26
C[Si](C)(C)CO/C=C\CO
C 2.612 1.748 -1.203
H 2.922 2.234 -0.277
H -0.792 -1.389 1.568
H 1.600 -0.925 -2.957
H -2.425 1.673 0.760
H -3.909 0.215 1.999
C 2.069 -0.895 0.270
C -2.678 -1.649 1.841
C 0.790 -0.383 -2.468
H 0.422 0.370 -3.166
H 2.203 2.514 -1.864
H 2.971 -1.337 -0.155
H -0.607 1.926 -0.696
O -1.050 0.177 0.329
H -0.019 -1.088 -2.277
H 1.356 -1.703 0.440
C -2.203 0.624 0.913
C -0.117 1.207 -0.030
H 3.506 1.344 -1.680
H 2.331 -0.469 1.239
O -1.325 -1.887 2.194
H -2.947 -2.233 0.954
H -3.277 -2.023 2.668
C -2.992 -0.197 1.604
H 0.192 1.751 0.870
Si 1.367 0.396 -0.877